Tautomers (computed, gas phase, 298.15 K, ±0.016 eV):

| tautomer A | tautomer B | ΔH (A to B) (eV) | ΔG (A to B) (eV) | B at equilibrium (%) |
| --- | --- | --- | --- | --- |
| N#CC(CC=O)C(F)F | N#CC(C=CO)C(F)F | 0.354 | 0.355 | <1 |
| N#CC(CF)C(N)=O | N#CC(CF)=C(N)O | 0.503 | 0.511 | <1 |
| N#CC(CF)C(N)=O | N#CC(CF)C(=N)O | 0.587 | 0.593 | <1 |
| N#CC(F)CC(=O)O | N#CC(F)C=C(O)O | 0.967 | 0.984 | <1 |
| N#CC(N)CC(=O)O | N#CC(N)C=C(O)O | 0.902 | 0.911 | <1 |